Electron affinities of radicals (computed, isolated molecules, 298.15 K, machine-learned potential, ±2 kJ/mol):

| radical | anion | electron affinity (kJ/mol) |
| --- | --- | --- |
| c1cc2c(cn1)[N]N=N2 | c1cc2nn[n-]c2cn1 | 377.4 |